**Computed reaction energies (gas phase, 298.15 K, machine-learned potential, ±0.6 kcal/mol)**

reaction	heat of reaction (kcal/mol)	ΔG (kcal/mol)
CCO + O=C(O)C(O)F ⇌ CCOC(=O)C(O)F + O	-5.9	-4.7
CCOC(=O)C(=O)F + [H][H] ⇌ CCOC(=O)C(O)F	-16.4	-7.5
COC(O)c1nnon1 ⇌ O=Cc1nnon1 + CO	14.3	1.8
O=C(O)c1nnon1 + O ⇌ O=Cc1nnon1 + OO	85.1	83.8
NCC(N)=O + O=C(O)CS ⇌ NC(=O)CNC(=O)CS + O	-8.4	-6.0
N + O=C(O)CNC(=O)CS ⇌ NC(=O)CNC(=O)CS + O	-3.0	-2.6
C=CC1(O)CCCC1 ⇌ C=CC1=CCCC1 + O	5.3	-5.8
CC(O)C1=CCCC1 ⇌ C=CC1=CCCC1 + O	7.9	-3.0
COC(O)CS(C)(=O)=O ⇌ COC=CS(C)(=O)=O + O	17.0	5.3
COCC(Cl)S(C)(=O)=O ⇌ COC=CS(C)(=O)=O + Cl	6.5	-3.9
C#Cc1c(C)ccnc1[N+](=O)[O-] + O ⇌ C#Cc1cnccc1C + O[N+](=O)[O-]	25.0	23.9
C=Cc1cnccc1C ⇌ C#Cc1cnccc1C + [H][H]	39.5	30.3
CC#CC + C[SiH3] ⇌ CC#CC[SiH3] + C	-0.9	-0.7
[SiH3]CC#CCCl + Cl ⇌ CC#CC[SiH3] + ClCl	24.6	23.9
CC(Br)CSCS(C)(=O)=O ⇌ C=CCSCS(C)(=O)=O + Br	17.1	6.0
C=CCS(=O)CS(C)(=O)=O + O ⇌ C=CCSCS(C)(=O)=O + OO	47.3	46.1